Conformers, computed (gas phase, atoms numbered as in the SMILES, hydrogens last, ±0.4 kJ/mol)

C#Cc1cc(CC)cc(OC)n1:

conformer: shape, relative energy (kJ/mol)
- 1: C4-C5-C6-C7 -78°; C8-C9-O10-C11 180°, 0.0
- 2: C4-C5-C6-C7 180°; C8-C9-O10-C11 -179°, 1.7
- 3: C4-C5-C6-C7 -149°; C8-C9-O10-C11 -180°, 2.9
- 4: C4-C5-C6-C7 -89°; C8-C9-O10-C11 0°, 19.0

CC(=O)N[C@]1(C(C)=O)C[C@H](C)C[C@]2(/C=N/O)SC[C@H]21:

- 1: C1-C2-N4-C5 -170°; C2-N4-C5-C6 53°; N4-C5-C6-C7 -123°; C12-C13-C14-N15 -14°; C14-N15-O16-H36 179°; N4 on C5 equatorial; C6 on C5 axial; C11 on C10 equatorial; C14 on C13 axial; S17 on C13 equatorial; C18 on C19 equatorial, 0.0
- 2: C1-C2-N4-C5 -172°; C2-N4-C5-C6 -57°; N4-C5-C6-C7 -40°; C12-C13-C14-N15 -13°; C14-N15-O16-H36 180°; N4 on C5 equatorial; C6 on C5 axial; C11 on C10 equatorial; C14 on C13 axial; S17 on C13 equatorial; C18 on C19 equatorial, 7.4
- 3: C1-C2-N4-C5 174°; C2-N4-C5-C6 -179°; N4-C5-C6-C7 -127°; C12-C13-C14-N15 125°; C14-N15-O16-H36 -175°; N4 on C5 equatorial; C6 on C5 axial; C11 on C10 equatorial; C14 on C13 axial; S17 on C13 equatorial; C18 on C19 equatorial, 12.5
- 4: C1-C2-N4-C5 -177°; C2-N4-C5-C6 -61°; N4-C5-C6-C7 -34°; C12-C13-C14-N15 -7°; C14-N15-O16-H36 178°, 12.6

CC(=O)N[C@]1(C(C)=O)C[C@H](C)C[C@]2(/C=N/O)SC[C@@H]21:

- 1: C1-C2-N4-C5 -172°; C2-N4-C5-C6 -59°; N4-C5-C6-C7 -34°; C12-C13-C14-N15 -13°; C14-N15-O16-H36 -179°, 0.0
- 2: C1-C2-N4-C5 -172°; C2-N4-C5-C6 -59°; N4-C5-C6-C7 -33°; C12-C13-C14-N15 -112°; C14-N15-O16-H36 177°, 11.9
- 3: C1-C2-N4-C5 -174°; C2-N4-C5-C6 -59°; N4-C5-C6-C7 -33°; C12-C13-C14-N15 -111°; C14-N15-O16-H36 177°, 11.9
- 4: C1-C2-N4-C5 -179°; C2-N4-C5-C6 84°; N4-C5-C6-C7 -48°; C12-C13-C14-N15 -12°; C14-N15-O16-H36 -179°; N4 on C5 equatorial; C6 on C5 axial; C11 on C10 equatorial; C14 on C13 axial; S17 on C13 axial; C18 on C19 axial, 17.7
- 5: C1-C2-N4-C5 14°; C2-N4-C5-C6 -57°; N4-C5-C6-C7 -53°; C12-C13-C14-N15 -8°; C14-N15-O16-H36 -179°; N4 on C5 equatorial; C6 on C5 axial; C11 on C10 equatorial; C14 on C13 axial; S17 on C13 axial; C18 on C19 axial, 19.2

CC(=O)N[C@]1(C(C)=O)C[C@@H](C)C[C@]2(/C=N/O)SC[C@H]21:

- 1: C1-C2-N4-C5 -175°; C2-N4-C5-C6 -63°; N4-C5-C6-C7 -32°; C12-C13-C14-N15 -7°; C14-N15-O16-H36 178°, 0.0
- 2: C1-C2-N4-C5 -173°; C2-N4-C5-C6 -63°; N4-C5-C6-C7 -31°; C12-C13-C14-N15 -6°; C14-N15-O16-H36 179°, 0.1
- 3: C1-C2-N4-C5 176°; C2-N4-C5-C6 58°; N4-C5-C6-C7 33°; C12-C13-C14-N15 -12°; C14-N15-O16-H36 -178°, 5.6

CCO[C@H]1C[C@@H](CN)[C@]1(C)CCBr:

- 1: C1-C2-O3-C4 -179°; C2-O3-C4-C5 72°; C5-C6-C7-N8 173°; C6-C7-N8-H25 -178°; C6-C9-C11-C12 -165°, 0.0
- 2: C1-C2-O3-C4 180°; C2-O3-C4-C5 72°; C5-C6-C7-N8 -67°; C6-C7-N8-H25 59°; C6-C9-C11-C12 -166°, 3.8
- 3: C1-C2-O3-C4 179°; C2-O3-C4-C5 174°; C5-C6-C7-N8 -66°; C6-C7-N8-H25 177°; C6-C9-C11-C12 65°, 5.2
- 4: C1-C2-O3-C4 180°; C2-O3-C4-C5 74°; C5-C6-C7-N8 177°; C6-C7-N8-H25 173°; C6-C9-C11-C12 -33°, 6.9
- 5: C1-C2-O3-C4 180°; C2-O3-C4-C5 175°; C5-C6-C7-N8 -68°; C6-C7-N8-H25 59°; C6-C9-C11-C12 -63°, 10.5

CSCc1cccc(C=O)c1:

- 1: C1-S2-C3-C4 -63°; S2-C3-C4-C5 -72°; C7-C8-C9-O10 179°, 0.0
- 2: C1-S2-C3-C4 61°; S2-C3-C4-C5 -111°; C7-C8-C9-O10 -1°, 1.1
- 3: C1-S2-C3-C4 -179°; S2-C3-C4-C5 -83°; C7-C8-C9-O10 -180°, 5.6